**Computed conformers of Oc1cccc(Cc2ccco2)c1 (gas phase, atoms numbered as in the SMILES, hydrogens last, ±0.4 kJ/mol)**

conformer: shape, ΔE (kJ/mol)
1: H14-O1-C2-C3 179°; C5-C6-C7-C8 -85°; C6-C7-C8-C9 112°, 0.00
2: H14-O1-C2-C3 -180°; C5-C6-C7-C8 132°; C6-C7-C8-C9 -95°, 0.09
3: H14-O1-C2-C3 1°; C5-C6-C7-C8 -79°; C6-C7-C8-C9 111°, 0.34
4: H14-O1-C2-C3 0°; C5-C6-C7-C8 102°; C6-C7-C8-C9 -106°, 0.70
5: H14-O1-C2-C3 0°; C5-C6-C7-C8 59°; C6-C7-C8-C9 99°, 1.08